Enthalpies of isomers, calculated (isolated molecules, 298.15 K)

**C18H26N4OS (±4 kJ/mol)**

isomer: relative enthalpy (kJ/mol)
CN[C@H]1[C@@H](COc2ccc3nsnc3c2)CNC[C@H]2CCCC[C@@H]21: 109
O=C(Nc1cc2c(nn1)CCCCS2)[C@]12CCCC[C@@H]1NCCC2: 0
S[C@H]1NC[C@]2(COC3CC3)CCCC[C@@]2(/C=C/c2cncnc2)N1: 247
C#C[C@H](O)[C@H](CC[C@H]1CC[C@H](/N=C/C2CCCC2)C1)c1nnns1: 368

**C14H21N3OS (±1.2 kJ/mol)**

CC(=O)N[C@H]1CN[C@@H]2CN(C#CC3CCC3)CS[C@@H]21: 1
CC(=O)N[C@H]1CN[C@H]2CN(C#CC3CCC3)CS[C@@H]21: 7
CC(=O)N[C@H]1CN[C@@H]2CN(C#CC3CCC3)CS[C@H]21: 0
CC(=O)N[C@H]1CN[C@H]2CN(C#CC3CCC3)CS[C@H]21: 0

**C7H15NO (±0.8 kJ/mol)**

NC[C@H]1CCCC[C@@H]1O: 0
NC[C@H]1CCCC[C@H]1O: 4

**C10H18O2S (±1 kJ/mol)**

CS(=O)(=O)[C@H]1C[C@@H]2CCCC[C@@H]2C1: 3
CS(=O)(=O)[C@@H]1C[C@@H]2CCCC[C@@H]2C1: 3
CS(=O)(=O)C1C[C@H]2CCCC[C@@H]2C1: 0

**C19H23NOS (±1.3 kJ/mol)**

O[C@H](c1ccc2ccncc2c1)[C@H]1CC[C@H]2CCC[C@@H]2CS1: 0
O[C@H](c1ccc2ccncc2c1)[C@H]1CC[C@@H]2CCC[C@H]2CS1: 9
O[C@H](c1ccc2ccncc2c1)[C@H]1CC[C@@H]2CCC[C@@H]2CS1: 9
O[C@H](c1ccc2ccncc2c1)[C@H]1CC[C@H]2CCC[C@H]2CS1: 4

**C7H8S (±0.8 kJ/mol)**

C=C(C#CC)/C=C/S: 0
C=C(C#CC)/C=C\S: 8

**C11H12O2 (±1 kJ/mol)**

O=C(/C=C/C1CC1)Cc1ccco1: 0
O=C(/C=C\C1CC1)Cc1ccco1: 6

**C10H16F3NO2 (±1.1 kJ/mol)**

FC(F)(F)O[C@H]1CNC[C@@H]2CCCO[C@@H]2C1: 8
FC(F)(F)O[C@H]1CNC[C@@H]2CCCO[C@H]2C1: 1
FC(F)(F)O[C@H]1CNC[C@H]2CCCO[C@@H]2C1: 0
FC(F)(F)O[C@H]1CNC[C@H]2CCCO[C@H]2C1: 9